## Computed tautomers (gas phase, 298.15 K, ±0.013 eV)

tautomer A: tautomer B | ΔH (A to B) (eV) | ΔG (A to B) (eV)
- COOC(O)=CC1CC1: COOC(=O)CC1CC1 | -0.908 | -0.879
- NCOC=C(O)O: NCOCC(=O)O | -0.979 | -1.011
- CC(=O)CCN: C=C(O)CCN | 0.435 | 0.491
- CC(O)=CCN: C=C(O)CCN | 0.117 | 0.129